Conformers, calculated (isolated molecules, atoms numbered as in the SMILES, hydrogens last, ±0.1 kcal/mol)

CN(C)[C@@H]1c2cccnc2CN[C@H]1C=O:

{"conformer": "1", "shape": "C1-N2-C4-C5 70°; N12-C13-C14-O15 153°", "relative_energy_kcal_per_mol": 0.00}
{"conformer": "2", "shape": "C1-N2-C4-C5 69°; N12-C13-C14-O15 146°", "relative_energy_kcal_per_mol": 1.27}
{"conformer": "3", "shape": "C1-N2-C4-C5 -166°; N12-C13-C14-O15 102°", "relative_energy_kcal_per_mol": 1.41}
{"conformer": "4", "shape": "C1-N2-C4-C5 -77°; N12-C13-C14-O15 -14°", "relative_energy_kcal_per_mol": 2.04}

CC(=O)CC[C@@H](C=O)CC(C)=O:

{"conformer": "1", "shape": "C1-C2-C4-C5 168°; C2-C4-C5-C6 -80°; C4-C5-C6-C7 -61°; C5-C6-C7-O8 -18°; C5-C6-C9-C10 -78°", "relative_energy_kcal_per_mol": 0.00}
{"conformer": "2", "shape": "C1-C2-C4-C5 -167°; C2-C4-C5-C6 80°; C4-C5-C6-C7 163°; C5-C6-C7-O8 -2°; C5-C6-C9-C10 83°", "relative_energy_kcal_per_mol": 0.12}
{"conformer": "3", "shape": "C1-C2-C4-C5 165°; C2-C4-C5-C6 -86°; C4-C5-C6-C7 -67°; C5-C6-C7-O8 103°; C5-C6-C9-C10 172°", "relative_energy_kcal_per_mol": 1.76}
{"conformer": "4", "shape": "C1-C2-C4-C5 171°; C2-C4-C5-C6 -61°; C4-C5-C6-C7 180°; C5-C6-C7-O8 132°; C5-C6-C9-C10 93°", "relative_energy_kcal_per_mol": 1.85}
{"conformer": "5", "shape": "C1-C2-C4-C5 -176°; C2-C4-C5-C6 69°; C4-C5-C6-C7 77°; C5-C6-C7-O8 -23°; C5-C6-C9-C10 -67°", "relative_energy_kcal_per_mol": 2.31}